Bonds broken and formed (computed, gas phase, 298.15 K, bond dissociation enthalpies in kJ/mol, ±1.9 kJ/mol):

FCC1=CCC1 + methane, C -> fluoromethane, CF + CC1=CCC1
Broken: F-C in FCC1=CCC1 402.1, C-H in methane, C 438.0
Formed: F-C in fluoromethane, CF 461.5, C-H in CC1=CCC1 364.4
ΔH = 840.1 - 825.9 = 14.2 kJ/mol

CCc1ncn[nH]1 + water, O -> CC(O)c1ncn[nH]1 + hydrogen, [H][H]
Broken: C-H in CCc1ncn[nH]1 371.4, O-H in water, O 496.4
Formed: C-O in CC(O)c1ncn[nH]1 356.6, H-H in hydrogen, [H][H] 435.4
ΔH = 867.8 - 792.0 = 75.8 kJ/mol

CC=CC=CC=O + hydrogen sulfide, S -> O=CC=CS + propene, C=CC
Broken: C-C in CC=CC=CC=O 499.0, S-H in hydrogen sulfide, S 380.5
Formed: C-S in O=CC=CS 374.9, C-H in propene, C=CC 465.2
ΔH = 879.5 - 840.1 = 39.4 kJ/mol